**Proton affinities (calculated, gas phase, 298.15 K, from a machine-learned potential, ±0.5 kcal/mol)**

COCC(O)C(=O)CC#N:

| ion formed | atom | proton affinity (kcal/mol) |
| --- | --- | --- |
| C[OH+]CC(O)C(=O)CC#N | O | 196.9 |
| COCC(O)C(=O)CC#[NH+] | N | 193.0 |
| COCC([OH2+])C(=O)CC#N | O | 192.5 |
| COCC(O)C(=[OH+])CC#N | O | 192.2 |

C=CCC1C(=O)NC(=O)C1CC(=O)O:

| ion formed | atom | proton affinity (kcal/mol) |
| --- | --- | --- |
| C=CCC1C(=O)NC(=[OH+])C1CC(=O)O | O | 210.6 |
| C=CCC1C(=[OH+])NC(=O)C1CC(=O)O | O | 202.7 |